## Proton affinities of Oc1ccc(Cc2ccccc2)o1, calculated (gas phase, 298.15 K, ±2 kJ/mol)

{"ion_formed": "[OH2+]c1ccc(Cc2ccccc2)o1", "atom": "O", "proton_affinity_kj_per_mol": 719}